# Acidities of O=[N+]([O-])CSCO (computed, isolated molecules, 298.15 K, ±1.8 kJ/mol)

ion formed: atom, deprotonation enthalpy (kJ/mol)
O=[N+]([O-])[CH-]SCO: C, 1409.9